Enthalpies of isomers of C6H8F2OS (computed, isolated molecules, 298.15 K, ±0.2 kcal/mol)

isomer: relative enthalpy (kcal/mol)
C[S@](=O)[C@@H]1C=C(C(F)F)C1: 0.0
C[S@](=O)[C@H]1C=C(C(F)F)C1: 0.2